Bond strengths of CCc1c(F)c(N[Si](C)(C)C)cc2ncncc12, calculated (gas phase, 298.15 K, machine-learned potential, ±3 kJ/mol)

| bond | radicals formed | bond dissociation enthalpy (kJ/mol) |
| --- | --- | --- |
| C-F | CCc1[c]c(N[Si](C)(C)C)cc2ncncc12 + fluorine atom ([F]) | 529.5 |
| C-H | CCc1c(F)c(N[Si](C)(C)C)[c]c2ncncc12 + hydrogen atom ([H]) | 482.4 |
| C-N | CCc1c(F)[c]cc2ncncc12 + C[Si](C)(C)[NH] | 481.5 |
| C-H | CCc1c(F)c(N[Si](C)(C)C)cc2n[c]ncc12 + hydrogen atom ([H]) | 453.6 |
| C-C | ethyl radical ([CH2]C) + C[Si](C)(C)Nc1cc2ncncc2[c]c1F | 439.4 |
| C-H | CCc1c(F)c(N[Si](C)(C)C)cc2ncn[c]c12 + hydrogen atom ([H]) | 436.5 |
| C-H | [CH2]Cc1c(F)c(N[Si](C)(C)C)cc2ncncc12 + hydrogen atom ([H]) | 425.8 |
| C-H | [CH2][Si](C)(C)Nc1cc2ncncc2c(CC)c1F + hydrogen atom ([H]) | 425.6 |
| N-H | CCc1c(F)c([N][Si](C)(C)C)cc2ncncc12 + hydrogen atom ([H]) | 418.8 |
| N-Si | CCc1c(F)c([NH])cc2ncncc12 + C[Si](C)C | 416.9 |
| C-Si | CCc1c(F)c(N[Si](C)C)cc2ncncc12 + methyl radical ([CH3]) | 391.0 |
| C-H | C[CH]c1c(F)c(N[Si](C)(C)C)cc2ncncc12 + hydrogen atom ([H]) | 373.1 |
| C-C | methyl radical ([CH3]) + [CH2]c1c(F)c(N[Si](C)(C)C)cc2ncncc12 | 323.1 |